Effects of one substituent (computed, gas phase, 298.15 K, ±0.02 eV)

Addition of water to the C≡N bond with O:

substituent,molecule,product,reaction enthalpy (eV)
dihydroxyboryl,N#CC(O)(CB(O)O)B(O)O,NC(=O)C(O)(CB(O)O)B(O)O,-1.129
ethyl,CCC(O)(C#N)CB(O)O,CCC(O)(CB(O)O)C(N)=O,-0.934
H,N#CC(O)CB(O)O,NC(=O)C(O)CB(O)O,-1.065
dimethylphosphino,CP(C)C(O)(C#N)CB(O)O,CP(C)C(O)(CB(O)O)C(N)=O,-1.012
isopropyl,CC(C)C(O)(C#N)CB(O)O,CC(C)C(O)(CB(O)O)C(N)=O,-1.029
trifluoromethoxy,N#CC(O)(CB(O)O)OC(F)(F)F,NC(=O)C(O)(CB(O)O)OC(F)(F)F,-1.113
4-aminophenyl,N#CC(O)(CB(O)O)c1ccc(N)cc1,NC(=O)C(O)(CB(O)O)c1ccc(N)cc1,-1.017

Bond dissociation enthalpy:

substituent,molecule,product,bond dissociation enthalpy (eV)
nitro,NCCC(N)C[N+](=O)[O-],N[CH]CCN + [CH2][N+](=O)[O-],3.697
ethynyl,C#CCC(N)CCN,C#C[CH2] + N[CH]CCN,3.166
acetyl,CC(=O)CC(N)CCN,[CH2]C(C)=O + N[CH]CCN,3.386
phenyl,NCCC(N)Cc1ccccc1,N[CH]CCN + [CH2]c1ccccc1,3.092
methylsulfonyl,CS(=O)(=O)CC(N)CCN,[CH2]S(C)(=O)=O + N[CH]CCN,3.785
H,CC(N)CCN,[CH3] + N[CH]CCN,3.618
bromo,NCCC(N)CBr,N[CH]CCN + [CH2]Br,3.632
benzyl,NCCC(N)CCc1ccccc1,N[CH]CCN + [CH2]Cc1ccccc1,3.637

substituent,molecule,product,bond dissociation enthalpy (eV)
methoxycarbonyl,COC(=O)CCCCCC(F)(F)F,[CH2]CC(=O)OC + [CH2]CCC(F)(F)F,3.875
cyano,N#CCCCCCC(F)(F)F,[CH2]CC#N + [CH2]CCC(F)(F)F,3.933
nitro,O=[N+]([O-])CCCCCC(F)(F)F,[CH2]C[N+](=O)[O-] + [CH2]CCC(F)(F)F,3.936
acetoxy,CC(=O)OCCCCCC(F)(F)F,[CH2]COC(C)=O + [CH2]CCC(F)(F)F,3.899
hydroxymethyl,OCCCCCCC(F)(F)F,[CH2]CCO + [CH2]CCC(F)(F)F,3.878
tert-butyl,CC(C)(C)CCCCCC(F)(F)F,[CH2]CC(C)(C)C + [CH2]CCC(F)(F)F,3.848
ethynyl,C#CCCCCCC(F)(F)F,C#CC[CH2] + [CH2]CCC(F)(F)F,3.922
methoxy,COCCCCCC(F)(F)F,[CH2]COC + [CH2]CCC(F)(F)F,3.919